## Bond lengths and angles (calculated, isolated molecules, atoms numbered as in the SMILES, hydrogens last)

### CC[C@@](CO)(N1CCC[C@@H]1OC)P(C)C

bond: length (Å)
C1-C2: 1.523
C2-C3: 1.545
C3-C4: 1.541
C4-O5: 1.406
C3-N6: 1.473
N6-C7: 1.462
C7-C8: 1.528
C8-C9: 1.543
C9-C10: 1.530
C10-O11: 1.447
O11-C12: 1.414
C3-P13: 1.896
P13-C14: 1.840
P13-C15: 1.834
C10-N6: 1.422
C1-H16: 1.088
C1-H17: 1.090
C1-H18: 1.086
C2-H19: 1.092
C2-H20: 1.096
C4-H21: 1.096
C4-H22: 1.091
O5-H23: 0.971
C7-H24: 1.089
C7-H25: 1.096
C8-H26: 1.088
C8-H27: 1.088
C9-H28: 1.088
C9-H29: 1.088
C10-H30: 1.091
C12-H31: 1.093
C12-H32: 1.093
C12-H33: 1.086
C14-H34: 1.090
C14-H35: 1.089
C14-H36: 1.091
C15-H37: 1.091
C15-H38: 1.088
C15-H39: 1.090

angle: value (degrees)
C1-C2-C3: 116.7
C2-C3-C4: 105.6
C2-C3-N6: 108.6
C2-C3-P13: 115.0
C4-C3-N6: 112.8
C4-C3-P13: 106.1
N6-C3-P13: 108.9
C3-C4-O5: 114.9
C3-N6-C7: 118.3
C3-N6-C10: 123.0
C7-N6-C10: 106.5
N6-C7-C8: 102.4
C7-C8-C9: 104.2
C8-C9-C10: 104.8

### CC[C@@](CO)(c1cn[nH]n1)[C@@](C)(NN)B(O)O

bond: length (Å)
C1-C2: 1.527
C2-C3: 1.554
C3-C4: 1.529
C4-O5: 1.432
C3-C6: 1.508
C6:C7: 1.405
C7:N8: 1.332
N8:N9: 1.319
N9:N10: 1.323
C3-C11: 1.583
C11-C12: 1.530
C11-N13: 1.502
N13-N14: 1.432
C11-B15: 1.611
B15-O16: 1.370
B15-O17: 1.357
N10:C6: 1.336
C1-H18: 1.090
C1-H19: 1.089
C1-H20: 1.087
C2-H21: 1.088
C2-H22: 1.094
C4-H23: 1.094
C4-H24: 1.087
O5-H25: 0.958
C7-H26: 1.074
N9-H27: 1.003
C12-H28: 1.086
C12-H29: 1.087
C12-H30: 1.089
N13-H31: 1.013
N14-H32: 1.017
N14-H33: 1.010
O16-H34: 0.961
O17-H35: 0.966

angle: value (degrees)
C1-C2-C3: 116.8
C2-C3-C4: 105.1
C2-C3-C6: 106.0
C2-C3-C11: 113.7
C4-C3-C6: 108.7
C4-C3-C11: 113.3
C6-C3-C11: 109.6
C3-C4-O5: 111.2
C3-C6-C7: 130.6
C3-C6-N10: 121.7
C7-C6-N10: 107.7
C6-C7-N8: 109.2
C7-N8-N9: 102.9
N8-N9-N10: 116.6